Heats of reaction (calculated, gas phase, 298.15 K, ±0.04 eV):

| reaction | type | reaction enthalpy (eV) | ΔG (eV) |
| --- | --- | --- | --- |
| CC1CCCC1Cc1ccccn1 + nitric acid (O[N+](=O)[O-]) -> CC1CCCC1Cc1ncccc1[N+](=O)[O-] + water (O) | nitration of the aromatic ring with nitric acid | -1.149 | -1.069 |
| CC1CCCC1Cc1ccccn1 + chlorine (ClCl) -> CC1CCCC1Cc1cc(Cl)ccn1 + hydrogen chloride (Cl) | chlorination of the aromatic ring | -1.284 | -1.251 |